Geometry (calculated, gas phase, Å, at the energy minimum)

48
C15H24F2N2O5
H 0.734 -3.791 2.880
O -1.515 -0.744 -2.770
H 1.031 3.399 1.378
H -0.343 2.687 0.551
C -3.289 0.771 1.641
C 2.262 -0.267 1.471
O -0.218 0.444 -1.274
H -3.848 0.142 2.320
H -2.072 -2.670 -2.535
H -2.063 -2.824 1.627
H 1.422 -0.809 -1.163
F 1.583 -2.675 0.716
H -0.320 -2.438 -2.718
H 2.965 0.696 -2.660
H 3.091 -0.569 0.832
H -0.178 -2.452 3.288
H -1.070 1.151 -4.421
H 0.465 -0.324 -3.048
C 0.393 -2.504 1.369
C 0.931 1.302 1.527
O 0.166 1.265 2.689
H -1.678 1.849 -2.911
O 2.307 1.354 -2.429
H -1.581 1.080 0.473
H -3.296 -1.718 1.570
C -1.233 -2.035 -2.266
H -1.118 -2.021 -1.184
H -3.710 1.738 1.411
C -0.813 1.394 -3.392
C -2.108 0.410 1.131
F -0.408 -3.468 0.746
H 2.226 -0.894 2.358
N 0.581 -2.805 2.724
C 1.506 2.610 -0.590
H 0.022 2.087 -3.382
O 2.324 1.130 1.819
H 0.855 2.968 -1.384
C 2.048 1.255 -1.028
C 0.886 -0.077 0.789
H 2.981 1.049 -0.505
C -0.445 0.138 -2.647
C -0.154 -1.116 1.137
C 0.724 2.571 0.733
N -2.339 -1.880 1.838
H 2.345 3.300 -0.525
C 1.052 0.130 -0.731
H 0.375 2.055 3.196
C -1.476 -0.896 1.348
SMILES: C=C/C(N)=C(/C(N)(F)F)[C@]12CO[C@@]1(O)CC[C@H](O)[C@@H]2O[C@H](C)OC